Effects of one substituent (calculated, gas phase, 298.15 K, machine-learned potential, ±0.03 eV)

**Addition of hydrogen cyanide to the carbonyl group with C#N**

substituent     molecule                           product                                reaction enthalpy (eV)
2-hydroxyethyl  O=C(CCO)CB(O)O                     N#CC(O)(CCO)CB(O)O                     -0.520
chloromethyl    O=C(CCl)CB(O)O                     N#CC(O)(CCl)CB(O)O                     -0.462
H               O=CCB(O)O                          N#CC(O)CB(O)O                          -0.444
cyanomethyl     N#CCC(=O)CB(O)O                    N#CCC(O)(C#N)CB(O)O                    -0.404
methyl          CC(=O)CB(O)O                       CC(O)(C#N)CB(O)O                       -0.327
carboxymethyl   O=C(O)CC(=O)CB(O)O                 N#CC(O)(CB(O)O)CC(=O)O                 -0.299
4-nitrophenyl   O=C(CB(O)O)c1ccc([N+](=O)[O-])cc1  N#CC(O)(CB(O)O)c1ccc([N+](=O)[O-])cc1  -0.226
vinyl           C=CC(=O)CB(O)O                     C=CC(O)(C#N)CB(O)O                     -0.205

**Bond dissociation enthalpy**

substituent    molecule                             product                                 bond dissociation enthalpy (eV)
amino          NCNS(=O)(=O)c1cccc(C(F)(F)F)c1       NCN[S](=O)=O + FC(F)(F)c1c[c]ccc1       3.581
isopropyl      CC(C)CNS(=O)(=O)c1cccc(C(F)(F)F)c1   CC(C)CN[S](=O)=O + FC(F)(F)c1c[c]ccc1   3.644
methyl         CCNS(=O)(=O)c1cccc(C(F)(F)F)c1       CCN[S](=O)=O + FC(F)(F)c1c[c]ccc1       3.647
H              CNS(=O)(=O)c1cccc(C(F)(F)F)c1        CN[S](=O)=O + FC(F)(F)c1c[c]ccc1        3.654
ethyl          CCCNS(=O)(=O)c1cccc(C(F)(F)F)c1      CCCN[S](=O)=O + FC(F)(F)c1c[c]ccc1      3.663
mercapto       O=S(=O)(NCS)c1cccc(C(F)(F)F)c1       O=[S](=O)NCS + FC(F)(F)c1c[c]ccc1       3.663
methylthio     CSCNS(=O)(=O)c1cccc(C(F)(F)F)c1      CSCN[S](=O)=O + FC(F)(F)c1c[c]ccc1      3.665
chloro         O=S(=O)(NCCl)c1cccc(C(F)(F)F)c1      O=[S](=O)NCCl + FC(F)(F)c1c[c]ccc1      3.685
formyl         O=CCNS(=O)(=O)c1cccc(C(F)(F)F)c1     O=CCN[S](=O)=O + FC(F)(F)c1c[c]ccc1     3.685
dimethylamino  CN(C)CNS(=O)(=O)c1cccc(C(F)(F)F)c1   CN(C)CN[S](=O)=O + FC(F)(F)c1c[c]ccc1   3.692
cyano          N#CCNS(=O)(=O)c1cccc(C(F)(F)F)c1     N#CCN[S](=O)=O + FC(F)(F)c1c[c]ccc1     3.717
acetyl         CC(=O)CNS(=O)(=O)c1cccc(C(F)(F)F)c1  CC(=O)CN[S](=O)=O + FC(F)(F)c1c[c]ccc1  3.718